# Reaction thermochemistry (calculated, isolated molecules, 298.15 K, ±0.6 kcal/mol)

reaction: ΔH (kcal/mol); Gibbs energy of reaction (kcal/mol); log10 K
O=C(O)C1CCC1=O + C (methane) = CC1CCC1=O + O=CO (formic acid): 7.5; 5.7; -4.2
O=C(O)C1CCC1=O + CN (methylamine) = CN=C1CCC1C(=O)O + O (water): -3.0; -1.2; 0.9
O=CNC(=O)O + CO (methanol) = COC(=O)NC=O + O (water): -5.0; -4.6; 3.4
O=CNC(=O)O + CN (methylamine) = CNC(=O)NC=O + O (water): -9.5; -9.3; 6.9
O=C(O)c1cocc1F + CN (methylamine) = CNC(=O)c1cocc1F + O (water): -9.0; -8.5; 6.2
O=C(O)c1cocc1F + CO (methanol) = COC(=O)c1cocc1F + O (water): -5.2; -4.0; 2.9
CC(=O)N1CCNCC1 + ClCl (chlorine) = O=C(CCl)N1CCNCC1 + Cl (hydrogen chloride): -25.3; -24.6; 18.0
CC(=O)N1CCNCC1 + C (methane) = CC (ethane) + O=CN1CCNCC1: 6.4; 5.5; -4.1
CSc1ccc2cc[nH]c2c1 + ClCl (chlorine) = CSc1ccc2cc(Cl)[nH]c2c1 + Cl (hydrogen chloride): -27.5; -27.1; 19.9
CSc1ccc2cc[nH]c2c1 + ClCl (chlorine) = ClCSc1ccc2cc[nH]c2c1 + Cl (hydrogen chloride): -28.0; -27.0; 19.8
O=[N+]([O-])c1ccc2nc(CO)[nH]c2c1 + ClCl (chlorine) = O=[N+]([O-])c1ccc2nc(CO)[nH]c2c1Cl + Cl (hydrogen chloride): -22.6; -22.2; 16.2
O=[N+]([O-])c1ccc2nc(CO)[nH]c2c1 + 3 [H][H] (hydrogen) = Nc1ccc2nc(CO)[nH]c2c1 + 2 O (water): -106.9; -103.6; 75.9